Acidities, calculated (gas phase, 298.15 K, ±0.5 kcal/mol):

N#Cc1ccc(C=NOC(=O)CC2CC2)cc1:

ion formed: atom; deprotonation enthalpy (kcal/mol)
N#Cc1ccc(C=NOC(=O)[CH-]C2CC2)cc1: C; 354.6

CN(C)C(N)C(=O)NCC=O:

CN(C)C(N)C(=O)N[CH-]C=O: C; 349.6
CN(C)C(N)C(=O)[N-]CC=O: N; 349.7
CN(C)[C-](N)C(=O)NCC=O: C; 368.6

CS(=O)(=O)CC(N)O:

CS(=O)(=O)CC(N)[O-]: O; 352.4
[CH2-]S(=O)(=O)CC(N)O: C; 356.9
CS(=O)(=O)[CH-]C(N)O: C; 359.4
CS(=O)(=O)CC([NH-])O: N; 368.5

NCc1cccc(C(=O)CC2CC2)c1:

NCc1cccc(C(=O)[CH-]C2CC2)c1: C; 357.0
[NH-]Cc1cccc(C(=O)CC2CC2)c1: N; 384.2

NS(=O)(=O)C1CCCCC1S:

NS(=O)(=O)C1CCCCC1[S-]: S; 331.7
[NH-]S(=O)(=O)C1CCCCC1S: N; 339.2

COC(=O)c1cc(Br)cc(CN)n1:

COC(=O)c1cc(Br)cc(C[NH-])n1: N; 379.5

C1Cc2nsnc2N1:

C1Cc2nsnc2[N-]1: N; 354.2

OC1CCCC(O)O1:

[O-]C1CCCC(O)O1: O; 353.1